Bond lengths and angles (computed, gas phase, atoms numbered as in the SMILES, hydrogens last):

C#C[C@@H]1CC[C@@H](OC)CN1

| bond | length (Å) |
| --- | --- |
| C1#C2 | 1.205 |
| C2-C3 | 1.463 |
| C3-C4 | 1.528 |
| C4-C5 | 1.524 |
| C5-C6 | 1.516 |
| C6-O7 | 1.415 |
| O7-C8 | 1.410 |
| C6-C9 | 1.524 |
| C9-N10 | 1.457 |
| N10-C3 | 1.462 |

| angle | value (degrees) |
| --- | --- |
| C1-C2-C3 | 179.7 |
| C2-C3-C4 | 111.8 |
| C2-C3-N10 | 110.0 |
| C4-C3-N10 | 108.4 |
| C3-C4-C5 | 110.2 |
| C4-C5-C6 | 111.2 |
| C5-C6-O7 | 107.4 |
| C5-C6-C9 | 109.8 |
| O7-C6-C9 | 111.7 |
| C6-O7-C8 | 113.3 |
| C6-C9-N10 | 108.8 |
| C9-N10-C3 | 111.1 |

C#C[C@@H]1CC[C@@H](P(C)C)[C@@H]2SCOC[C@H]21

| bond | length (Å) |
| --- | --- |
| C1#C2 | 1.206 |
| C2-C3 | 1.464 |
| C3-C4 | 1.529 |
| C4-C5 | 1.521 |
| C5-C6 | 1.532 |
| C6-P7 | 1.872 |
| P7-C8 | 1.840 |
| P7-C9 | 1.842 |
| C6-C10 | 1.534 |
| C10-S11 | 1.819 |
| S11-C12 | 1.807 |
| C12-O13 | 1.398 |
| O13-C14 | 1.415 |
| C14-C15 | 1.526 |
| C15-C3 | 1.538 |
| C15-C10 | 1.533 |

| angle | value (degrees) |
| --- | --- |
| C1-C2-C3 | 178.2 |
| C2-C3-C4 | 110.5 |
| C2-C3-C15 | 111.5 |
| C4-C3-C15 | 110.3 |
| C3-C4-C5 | 111.3 |
| C4-C5-C6 | 112.2 |
| C5-C6-P7 | 110.0 |
| C5-C6-C10 | 108.9 |
| P7-C6-C10 | 111.0 |
| C6-P7-C8 | 102.1 |
| C6-P7-C9 | 100.4 |
| C8-P7-C9 | 96.4 |
| C6-C10-S11 | 110.2 |
| C6-C10-C15 | 113.4 |